**Conformers, computed (isolated molecules, atoms numbered as in the SMILES, hydrogens last, machine-learned potential, ±0.004 eV)**

C=C[C@H](C)O/C=C/c1ccncc1:

conformer: shape, ΔE (eV)
- 1: C1-C2-C3-C4 -106°; C2-C3-O5-C6 -75°; C3-O5-C6-C7 2°; C6-C7-C8-C9 -161°, 0.000
- 2: C1-C2-C3-C4 -120°; C2-C3-O5-C6 -68°; C3-O5-C6-C7 -174°; C6-C7-C8-C9 13°, 0.014
- 3: C1-C2-C3-C4 -114°; C2-C3-O5-C6 -157°; C3-O5-C6-C7 -1°; C6-C7-C8-C9 164°, 0.040
- 4: C1-C2-C3-C4 -9°; C2-C3-O5-C6 -155°; C3-O5-C6-C7 -1°; C6-C7-C8-C9 -17°, 0.058
- 5: C1-C2-C3-C4 122°; C2-C3-O5-C6 -160°; C3-O5-C6-C7 -174°; C6-C7-C8-C9 -17°, 0.067

N#Cc1ccc(C[C@H](C=O)c2cccs2)cc1:

- 1: C5-C6-C7-C8 82°; C6-C7-C8-C9 -179°; C7-C8-C9-O10 -4°; C7-C8-C11-C12 73°, 0.000
- 2: C5-C6-C7-C8 -91°; C6-C7-C8-C9 -177°; C7-C8-C9-O10 -5°; C7-C8-C11-C12 72°, 0.000
- 3: C5-C6-C7-C8 86°; C6-C7-C8-C9 -173°; C7-C8-C9-O10 0°; C7-C8-C11-C12 -112°, 0.000
- 4: C5-C6-C7-C8 -90°; C6-C7-C8-C9 77°; C7-C8-C9-O10 10°; C7-C8-C11-C12 87°, 0.011
- 5: C5-C6-C7-C8 -82°; C6-C7-C8-C9 -73°; C7-C8-C9-O10 -15°; C7-C8-C11-C12 73°, 0.030